Calculated acidities of COc1ccc(CCCS(C)=O)cc1 (isolated molecules, 298.15 K, machine-learned potential, ±2 kJ/mol)

{"ion_formed": "[CH2-]S(=O)CCCc1ccc(OC)cc1", "atom": "C", "deprotonation_enthalpy_kj_per_mol": 1556}
{"ion_formed": "COc1ccc(CC[CH-]S(C)=O)cc1", "atom": "C", "deprotonation_enthalpy_kj_per_mol": 1559}